Molecules in contact (calculated, isolated molecules, best geometry found, against the relaxed molecules far apart, machine-learned potential, ±0.004 eV)

pair: interaction energy (eV), closest contact
O=C(S)CS with ClC(Cl)Cl (chloroform): -0.253, O···H 2.24 Å
NCCCCCl with CO (methanol): -0.341, N···H 1.95 Å
CCS(C)(=O)=O with Br (hydrogen bromide): -0.291, O···H 1.88 Å
C/N=C/Cl with Cc1ccccc1 (toluene): -0.202, H···H 2.41 Å
C#CC[C@@H](O)S with c1cc[nH]c1 (pyrrole): -0.264, O···H 2.10 Å
CBr (bromomethane) with CC(C)(C)C (neopentane): -0.091, H···H 2.54 Å
CN(C)C (trimethylamine) with N#N (nitrogen): -0.054, H···N 2.98 Å
CC#C/C=C/P with Clc1ccccc1 (chlorobenzene): -0.201, H···C 3.15 Å
Cl (hydrogen chloride) with C (methane): -0.049, H···H 2.40 Å
CC(C)(C)CS with CS (methanethiol): -0.169, H···H 2.61 Å
O/C=C/CS with CC(C)=O (acetone): -0.378, H···O 1.83 Å
COC(C)=N with CS (methanethiol): -0.176, N···H 2.26 Å